# Conformers (computed, isolated molecules, atoms numbered as in the SMILES, hydrogens last, ±0.1 kcal/mol)

## CC(=O)N[C@@H]1CCC[C@@H]2NC[C@@H](NC(=O)N3CCCC3)SC[C@@H]21

conformer: shape | ΔE (kcal/mol)
1: C1-C2-N4-C5 180°; C2-N4-C5-C6 -157°; C11-C12-N13-C14 -75°; C12-N13-C14-O15 -9°; N13-C14-N16-C17 178°; N4 on C5 equatorial; N10 on C9 equatorial; C22 on C23 axial | 0.00
2: C1-C2-N4-C5 -177°; C2-N4-C5-C6 -77°; C11-C12-N13-C14 -77°; C12-N13-C14-O15 -9°; N13-C14-N16-C17 12°; hydrogen bond N4-H···N10 2.21 Å | 0.56
3: C1-C2-N4-C5 -175°; C2-N4-C5-C6 -78°; C11-C12-N13-C14 -77°; C12-N13-C14-O15 -9°; N13-C14-N16-C17 12°; hydrogen bond N4-H···N10 2.19 Å | 0.59
4: C1-C2-N4-C5 -176°; C2-N4-C5-C6 -78°; C11-C12-N13-C14 -119°; C12-N13-C14-O15 13°; N13-C14-N16-C17 2°; N4 on C5 equatorial; N10 on C9 equatorial; C22 on C23 axial | 1.11
5: C1-C2-N4-C5 179°; C2-N4-C5-C6 -157°; C11-C12-N13-C14 -84°; C12-N13-C14-O15 -9°; N13-C14-N16-C17 169°; N4 on C5 equatorial; N10 on C9 equatorial; C22 on C23 axial | 1.52

## CC(=O)N[C@@H]1CCC[C@@H]2NC[C@@H](NC(=O)N3CCCC3)SC[C@H]21

1: C1-C2-N4-C5 174°; C2-N4-C5-C6 -134°; C11-C12-N13-C14 -88°; C12-N13-C14-O15 13°; N13-C14-N16-C17 -7°; N4 on C5 equatorial; N10 on C9 equatorial; C22 on C23 equatorial | 0.00
2: C1-C2-N4-C5 175°; C2-N4-C5-C6 -132°; C11-C12-N13-C14 -94°; C12-N13-C14-O15 15°; N13-C14-N16-C17 -8°; N4 on C5 equatorial; N10 on C9 equatorial; C22 on C23 equatorial | 0.03
3: C1-C2-N4-C5 176°; C2-N4-C5-C6 -131°; C11-C12-N13-C14 -106°; C12-N13-C14-O15 14°; N13-C14-N16-C17 -8°; N4 on C5 equatorial; N10 on C9 equatorial; C22 on C23 equatorial | 0.08
4: C1-C2-N4-C5 -176°; C2-N4-C5-C6 64°; C11-C12-N13-C14 -152°; C12-N13-C14-O15 19°; N13-C14-N16-C17 -171°; N4 on C5 equatorial; N10 on C9 equatorial; C22 on C23 equatorial | 2.70
5: C1-C2-N4-C5 179°; C2-N4-C5-C6 -101°; C11-C12-N13-C14 -90°; C12-N13-C14-O15 14°; N13-C14-N16-C17 -169° | 5.39

## C=C/C=N/C(=O)Cc1ccc(C)cc1

1: C1-C2-C3-N4 -179°; C3-N4-C5-O6 59°; N4-C5-C7-C8 70°; C5-C7-C8-C9 76° | 0.00
2: C1-C2-C3-N4 -179°; C3-N4-C5-O6 66°; N4-C5-C7-C8 69°; C5-C7-C8-C9 -100° | 0.02
3: C1-C2-C3-N4 -179°; C3-N4-C5-O6 66°; N4-C5-C7-C8 70°; C5-C7-C8-C9 73° | 0.03
4: C1-C2-C3-N4 -179°; C3-N4-C5-O6 57°; N4-C5-C7-C8 70°; C5-C7-C8-C9 -91° | 0.06
5: C1-C2-C3-N4 -180°; C3-N4-C5-O6 44°; N4-C5-C7-C8 170°; C5-C7-C8-C9 66° | 1.03

## C=C/C=N\C(=O)Cc1ccc(C)cc1

1: C1-C2-C3-N4 178°; C3-N4-C5-O6 78°; N4-C5-C7-C8 80°; C5-C7-C8-C9 78° | 0.00
2: C1-C2-C3-N4 177°; C3-N4-C5-O6 80°; N4-C5-C7-C8 80°; C5-C7-C8-C9 78° | 0.00
3: C1-C2-C3-N4 179°; C3-N4-C5-O6 78°; N4-C5-C7-C8 79°; C5-C7-C8-C9 80° | 0.02

## C[Si](C)(C)c1cc2nnsc2cn1

conformer: shape; ΔE (kcal/mol)
1: C1-Si2-C5-C6 0°; 0.00
2: C1-Si2-C5-C6 180°; 1.25

## CC(C)c1ccnc(CCl)n1

conformer: shape | ΔE (kcal/mol)
1: C1-C2-C4-C5 119°; N7-C8-C9-Cl10 92° | 0.00
2: C1-C2-C4-C5 -62°; N7-C8-C9-Cl10 91° | 0.84